Bond strengths of C=CC(Br)OC#N, computed (isolated molecules, 298.15 K, machine-learned potential, ±1.8 kJ/mol):

bond: radicals formed, bond dissociation enthalpy (kJ/mol)
C-H: [CH]=CC(Br)OC#N + [H], 469
C-H: C=[C]C(Br)OC#N + [H], 457
C-O: C=CC([O])Br + [C]#N, 439
C-C: [CH]=C + N#CO[CH]Br, 427
C-H: C=C[C](Br)OC#N + [H], 367
C-Br: C=C[CH]OC#N + [Br], 225
C-O: C=C[CH]Br + N#C[O], 204